Geometry and vibrations, calculated (isolated molecules, Å, at the energy minimum)

CC(C)CC(=O)C(=O)CC(N)=O, C8H13NO3

25
C8H13NO3
H 1.2301 -0.8191 0.7821
H -1.4500 3.0251 -0.1582
C 0.3363 2.3448 -1.1668
H -0.9126 -0.9493 2.0774
N 0.1122 3.1303 -2.2469
C 0.5292 -1.9120 -0.9161
C -0.4386 2.7006 0.0859
H 0.1083 -3.6235 1.2251
H -1.6676 -1.7747 0.6890
C -0.8917 -1.0725 0.9942
H 1.8200 -3.2122 1.1313
H -0.6678 3.7576 -2.2755
C 0.4927 -1.5983 0.5736
C -1.1807 0.2510 0.3618
H -0.2201 -2.6668 -1.1633
C -0.4959 1.4814 0.9763
C 0.8363 -2.8292 1.4012
H 1.5073 -2.3017 -1.1969
O -1.9184 0.4297 -0.5838
H 0.3386 -1.0262 -1.5189
H 0.8400 -2.6022 2.4671
O -0.0905 1.4625 2.1129
H 0.5617 2.8778 -3.1085
O 1.1427 1.4328 -1.1652
H 0.0783 3.4943 0.6221

Harmonic vibrations (cm^-1): 25, 37, 62, 72, 83, 129, 146, 219, 238, 263, 281, 305, 343, 359, 386, 428, 450, 485, 544, 556, 606, 643, 731, 754, 846, 891, 919, 940, 947, 966, 982, 1050, 1103, 1140, 1149, 1200, 1206, 1245, 1270, 1296, 1336, 1372, 1383, 1409, 1412, 1427, 1444, 1470, 1492, 1501, 1510, 1516, 1634, 1757, 1759, 1780, 3027, 3030, 3044, 3057, 3071, 3100, 3106, 3114, 3118, 3129, 3134, 3606, 3745
Zero-point energy: 129.8 kcal/mol
Entropy at 298.15 K (vibrations below 60 cm^-1 counted as 60): 490.0 J/(mol K)
Rotational constants (GHz): 1.439, 0.619, 0.546

CC(C)(C#C[C@]12OCO[C@@H]1CC[C@H](C(F)(F)F)O2)C=O, C13H15F3O4

35
C13H15F3O4
H -1.3937 1.5797 2.7669
O -2.5898 -1.1258 -0.5776
O 1.3940 1.8534 0.1187
H 2.7821 -1.1168 2.8548
F -0.2165 2.3918 -2.1000
C 0.5632 0.9462 2.1646
O 1.0208 -0.1001 2.9877
C -1.0669 1.8923 0.6149
H -0.5032 -3.7953 0.0892
H -0.8718 -4.3544 -1.5532
O 2.5798 0.2882 1.3453
H -0.8422 -2.7121 -3.4968
H 0.3950 3.4744 0.9121
C -0.5763 -2.2129 -1.4024
C 0.1596 -1.2477 -0.5911
C 2.4038 -0.1090 2.7117
C 1.3148 0.6697 0.8716
H -1.3659 0.1005 1.7980
C -0.9137 1.0818 1.9274
H 0.8091 -2.2541 -3.0583
C 0.0454 3.2892 -1.1501
F -0.9691 4.1652 -1.1286
F 1.1407 3.9543 -1.5109
C -0.2427 -2.0316 -2.8909
H 0.7754 -3.8731 -1.1286
C -0.2777 -3.6532 -0.9660
H -1.3375 1.2135 -0.1900
C 0.2089 2.6497 0.2178
H 2.9301 0.6112 3.3435
H 0.9742 1.8974 2.5318
H -2.6868 -2.6988 -1.8267
C 0.7283 -0.4092 0.0615
H -0.4349 -1.0085 -3.2083
C -2.0735 -1.9836 -1.2456
H -1.8629 2.6281 0.7078

Harmonic vibrations (cm^-1): 16, 22, 47, 62, 68, 86, 92, 124, 147, 160, 189, 218, 223, 229, 250, 266, 299, 309, 327, 338, 365, 391, 427, 448, 480, 501, 506, 548, 566, 574, 623, 638, 656, 676, 725, 749, 804, 858, 883, 902, 933, 951, 966, 967, 996, 1014, 1048, 1054, 1066, 1083, 1120, 1134, 1148, 1159, 1182, 1185, 1196, 1216, 1220, 1228, 1244, 1256, 1277, 1316, 1324, 1332, 1350, 1376, 1385, 1399, 1403, 1419, 1425, 1440, 1448, 1488, 1493, 1495, 1506, 1516, 1518, 1551, 1782, 2315, 2913, 2974, 3027, 3034, 3038, 3040, 3077, 3089, 3120, 3122, 3128, 3134, 3135, 3137, 3146
Zero-point energy: 169.9 kcal/mol
Entropy at 298.15 K (vibrations below 60 cm^-1 counted as 60): 597.9 J/(mol K)
Rotational constants (GHz): 0.396, 0.287, 0.212

CN[C@]1(NC(=O)c2c(Br)nsc2Cl)CCCC[C@H]1C(C)=O, C13H17BrClN3O2S

38
C13H17BrClN3O2S
S 0.4411 -5.1622 2.6611
C -0.9719 2.1065 -1.4991
H -1.4293 2.7503 -0.7476
H 0.2399 3.7029 -2.2681
C 0.4291 1.4994 2.5467
C -0.8606 0.6954 -0.8936
H -1.6486 2.0755 -2.3563
O -1.6065 -1.2685 1.3939
H 0.8688 0.5450 2.8598
H 2.3162 3.0639 -1.0256
H -2.5990 -0.5413 -2.6554
C -1.7463 -1.1733 -2.4022
C 0.7798 -3.8708 0.6537
C 1.5142 1.2604 -0.1844
H 1.3702 -1.1261 0.3838
H -1.4785 -1.8020 -3.2454
Cl -1.0604 -2.9807 4.0064
C -0.4508 -1.5863 1.1446
H 1.9307 0.6253 -0.9666
N -0.3942 1.3978 1.3503
C 0.0384 -2.9641 1.4685
H -2.0518 -1.7881 -1.5530
O 0.5079 -0.4243 -2.5238
C -0.5788 -0.3185 -1.9916
C 0.3790 2.6844 -1.9034
C -0.2284 -3.5943 2.6598
N 1.0583 -5.0524 1.1395
H -0.1940 1.8675 3.3579
C 1.3436 2.6749 -0.7227
H -1.2703 0.9505 1.5895
C 0.1787 0.6566 0.2466
Br 1.3312 -3.4683 -1.0946
N 0.4648 -0.7522 0.6155
H 2.2011 1.2423 0.6633
H 1.2342 2.2172 2.3980
H -1.8234 0.4337 -0.4524
H 0.9617 3.3239 0.0681
H 0.8040 2.1001 -2.7213

Harmonic vibrations (cm^-1): 15, 26, 40, 54, 71, 76, 98, 105, 134, 142, 155, 171, 172, 198, 218, 237, 254, 267, 281, 305, 316, 327, 338, 352, 379, 380, 418, 455, 468, 492, 522, 542, 563, 590, 617, 661, 687, 733, 779, 793, 805, 813, 842, 855, 863, 869, 927, 938, 960, 984, 994, 1015, 1032, 1065, 1072, 1094, 1103, 1119, 1139, 1161, 1162, 1191, 1202, 1228, 1259, 1291, 1306, 1319, 1324, 1345, 1369, 1383, 1389, 1393, 1398, 1402, 1423, 1457, 1469, 1479, 1483, 1488, 1493, 1501, 1505, 1517, 1525, 1550, 1565, 1709, 1762, 2988, 3034, 3034, 3041, 3045, 3051, 3071, 3081, 3084, 3088, 3098, 3102, 3106, 3130, 3161, 3529, 3612
Zero-point energy: 186.2 kcal/mol
Entropy at 298.15 K (vibrations below 60 cm^-1 counted as 60): 644.2 J/(mol K)
Rotational constants (GHz): 0.328, 0.167, 0.129

CN[C@]1(NC(=O)c2c(Br)nsc2Cl)CCCC[C@@H]1C(C)=O, C13H17BrClN3O2S

38
C13H17BrClN3O2S
N 0.8370 0.6198 -0.0161
C -1.2384 -0.6211 -0.4471
C -2.5770 1.0880 0.8991
H 0.9375 1.4677 0.5153
C -2.0349 -1.8704 -0.0778
N 3.3627 3.3130 -2.8507
H -0.9771 -3.3043 -1.2514
C -1.3797 1.2818 1.8216
C -2.1287 0.6280 -0.4842
O 1.5717 -0.4780 -1.8710
C 3.3799 2.2568 -0.6234
H 2.3001 -2.7181 1.3265
H 2.4975 -0.9603 1.3462
H -3.1319 2.0228 0.8086
O -2.6922 -1.9396 0.9394
S 4.2080 3.5004 -1.4504
N 0.6355 -1.7220 0.5989
H -2.4021 -2.6389 -2.0314
C 2.5019 2.3403 -2.7061
H -0.7918 2.1382 1.4740
Br 1.3581 1.9243 -4.1256
H 0.3655 0.2110 2.5177
C 2.4482 1.6758 -1.4438
C -0.0452 -0.4470 0.5171
H 0.9474 -1.9511 -0.3377
C 1.5782 0.4974 -1.1351
C 1.7821 -1.7775 1.4963
H -1.0764 -0.7894 2.3386
H -3.2458 0.3457 1.3312
H -0.8152 -0.7807 -1.4401
H -1.7121 1.5360 2.8283
Cl 3.7575 1.8541 0.9913
C -2.0069 -2.9936 -1.0777
H -2.5977 -3.8299 -0.7177
H -2.9949 0.4307 -1.1186
H -1.5640 1.4282 -0.9701
C -0.5102 0.0267 1.8923
H 1.4532 -1.7650 2.5332

Harmonic vibrations (cm^-1): 10, 30, 46, 61, 70, 78, 102, 104, 121, 146, 150, 158, 181, 192, 241, 246, 260, 268, 272, 295, 305, 322, 340, 356, 376, 410, 440, 454, 471, 485, 501, 522, 543, 573, 621, 666, 689, 751, 760, 791, 797, 837, 841, 849, 866, 883, 906, 944, 956, 977, 992, 1013, 1030, 1057, 1076, 1089, 1099, 1134, 1156, 1162, 1171, 1191, 1204, 1211, 1242, 1278, 1310, 1315, 1340, 1362, 1367, 1377, 1390, 1394, 1399, 1405, 1418, 1458, 1468, 1484, 1485, 1491, 1493, 1502, 1505, 1517, 1528, 1549, 1562, 1722, 1767, 2992, 3006, 3028, 3040, 3048, 3053, 3071, 3073, 3079, 3094, 3112, 3114, 3120, 3135, 3163, 3514, 3625
Zero-point energy: 186.2 kcal/mol
Entropy at 298.15 K (vibrations below 60 cm^-1 counted as 60): 645.5 J/(mol K)
Rotational constants (GHz): 0.311, 0.149, 0.120

C[Si](C)(C)NC(=O)Nc1ccc(F)cc1, C10H15FN2OSi

30
C10H15FN2OSi
H -1.8262 -4.1278 -0.1615
C 2.2106 2.7751 -0.9355
C -0.0181 -3.3834 2.5461
C -2.4702 -1.6731 1.8768
C 0.0186 -0.0393 0.0647
Si -0.8619 -2.3497 1.2442
C -1.1083 -3.3209 -0.3181
C 1.2281 4.2896 -2.4865
H 1.1506 -0.9976 1.4734
H -1.4886 -2.6715 -1.1055
H 0.1468 -2.8167 3.4638
C 0.0480 3.5737 -2.4705
H 3.2296 4.4863 -1.7599
C 1.0278 2.0333 -0.8983
H -0.9722 1.8690 -1.6507
C -0.0599 2.4389 -1.6731
N 0.2827 -1.0396 0.9664
H -3.1777 -2.4810 2.0715
H 0.9451 -3.7599 2.1989
H 3.0582 2.4640 -0.3381
F 1.3223 5.3877 -3.2579
H -2.3271 -1.1197 2.8055
C 2.3186 3.9083 -1.7279
H -0.6339 -4.2470 2.8012
H -0.7839 3.9020 -3.0754
N 1.0057 0.9120 -0.0522
H -2.9091 -1.0010 1.1409
O -1.0229 -0.0186 -0.5712
H -0.1723 -3.7644 -0.6592
H 1.8396 0.7714 0.4883

Harmonic vibrations (cm^-1): 16, 28, 63, 68, 92, 138, 148, 158, 161, 168, 179, 196, 211, 256, 280, 293, 305, 327, 378, 423, 427, 495, 515, 521, 631, 640, 683, 698, 706, 714, 733, 740, 765, 789, 807, 815, 830, 855, 871, 872, 874, 913, 941, 982, 1032, 1061, 1122, 1178, 1199, 1255, 1278, 1288, 1289, 1296, 1320, 1336, 1421, 1452, 1453, 1464, 1465, 1467, 1472, 1482, 1553, 1572, 1654, 1667, 1744, 3028, 3031, 3032, 3110, 3111, 3112, 3113, 3131, 3132, 3172, 3214, 3218, 3259, 3618, 3646
Zero-point energy: 148.9 kcal/mol
Entropy at 298.15 K (vibrations below 60 cm^-1 counted as 60): 557.0 J/(mol K)
Rotational constants (GHz): 1.738, 0.190, 0.181

CC(C)C1C=COC=C1, C8H12O

21
C8H12O
H 0.5301 -2.0158 0.1814
C -0.6201 0.5581 2.1972
O -0.0473 -0.2079 -2.8536
H -0.3161 1.5846 2.4055
C -1.0382 0.3670 -2.1054
H -1.1421 -1.5470 0.4812
C 0.3037 -0.1003 1.1802
H -0.1365 -2.1178 1.8145
C -0.8897 0.8306 -0.8664
C 0.4057 0.7472 -0.1092
C 1.4560 0.2154 -1.0407
H -1.9636 0.4086 -2.6575
H -1.6491 0.5758 1.8356
H 1.3131 -0.1263 1.6045
H 0.6936 1.7548 0.2145
C 1.1907 -0.2199 -2.2701
H -1.7554 1.2806 -0.4020
H -0.6142 0.0064 3.1370
C -0.1335 -1.5304 0.8966
H 1.9315 -0.6219 -2.9424
H 2.4814 0.1583 -0.7011

Harmonic vibrations (cm^-1): 60, 74, 204, 228, 247, 254, 330, 392, 431, 487, 532, 646, 655, 748, 775, 836, 897, 925, 935, 944, 951, 974, 989, 1003, 1047, 1102, 1128, 1162, 1212, 1239, 1299, 1304, 1323, 1368, 1378, 1406, 1413, 1423, 1448, 1494, 1498, 1512, 1517, 1678, 1738, 2982, 3012, 3030, 3033, 3103, 3107, 3110, 3115, 3184, 3194, 3231, 3234
Zero-point energy: 115.1 kcal/mol
Entropy at 298.15 K (vibrations below 60 cm^-1 counted as 60): 386.4 J/(mol K)
Rotational constants (GHz): 3.109, 1.193, 1.093